Computed forces (±0.009 eV/Å), one bond to hydrogen stretched or pressed. Atoms in the order of the SMILES, hydrogens last

| molecule | bond | relaxed length (Å) | length (Å) | force on H, away from its neighbour (eV/Å) | energy above the relaxed shape (eV) |
| --- | --- | --- | --- | --- | --- |
| N#Cc1ccc([C@@H]2CCC=C[C@@H]2[C@@H]2CO2)cc1 | C14–H29 | 1.082 | 0.952 | 6.620 | 0.379 |
| N#C/C=C/C=C\c1ccc(F)cc1 | C9–H19 | 1.080 | 1.296 | -4.261 | 0.564 |
| C=C(/C=C/C#N)C(=O)O | C1–H11 | 1.081 | 0.952 | 6.662 | 0.379 |
| C#CCOC(=N)Cc1ccco1 | C10–H20 | 1.075 | 1.397 | -5.005 | 1.084 |
| COc1ccc(/C=C/c2ccccc2)cc1 | C1–H18 | 1.090 | 0.960 | 6.303 | 0.362 |
| C1=C[C@@H](c2ccncc2)[C@H](c2ccncc2)CC1 | C2–H20 | 1.084 | 0.955 | 6.476 | 0.367 |
| CNC(=O)NF | N5–H11 | 1.014 | 1.318 | -5.234 | 1.096 |